Acidities (computed, isolated molecules, 298.15 K, machine-learned potential, ±0.6 kcal/mol):

Nc1ccc2cccc(N)c2c1

ion formed	atom	deprotonation enthalpy (kcal/mol)
[NH-]c1ccc2cccc(N)c2c1	N	360.4
[NH-]c1cccc2ccc(N)cc12	N	361.7

Nc1ccc2cccc([N+](=O)[O-])c2c1

ion formed	atom	deprotonation enthalpy (kcal/mol)
[NH-]c1ccc2cccc([N+](=O)[O-])c2c1	N	346.5